# Reaction enthalpies from bond strengths, computed (isolated molecules, 298.15 K, bond dissociation enthalpies in kJ/mol, machine-learned potential, ±3 kJ/mol)

C#CSc1cccc(SC2CCC3CCCC3CN2)c1 + Cl -> C#CSc1ccc(Cl)c(SC2CCC3CCCC3CN2)c1 + [H][H]: ΔH 73.8 kJ/mol
  broken: C-H in C#CSc1cccc(SC2CCC3CCCC3CN2)c1 477.5, Cl-H in Cl 431.1
  formed: C-Cl in C#CSc1ccc(Cl)c(SC2CCC3CCCC3CN2)c1 399.4, H-H in [H][H] 435.4